**Calculated enthalpies of isomers of C11H15NO3 (gas phase, 298.15 K, ±0.7 kcal/mol)**

isomer: enthalpy above the lowest of these (kcal/mol)
COC(=O)[C@@H](CN)COc1ccccc1: 21.1
CC(=O)OC[C@@](N)(O)Cc1ccccc1: 0.0